Computed electron affinities of radicals (isolated molecules, 298.15 K, from a machine-learned potential, ±2 kJ/mol)

radical: anion | electron affinity (kJ/mol)
[O]C(=O)CBCC(F)(F)F: O=C([O-])CBCC(F)(F)F | 371.3
O=C(O)[CH]BCC(F)(F)F: O=C(O)[CH-]BCC(F)(F)F | 328.5